Computed geometry (gas phase, Å, at the energy minimum):

27
C11H13O2P
C 1.812 -0.497 0.274
H 4.055 -0.288 1.744
H -2.154 -2.807 -1.524
O -1.750 2.239 0.278
C -0.156 0.690 -0.681
C 2.401 0.690 0.873
C -0.933 1.167 0.465
H 2.359 -1.426 0.406
C -2.357 2.474 1.461
C -1.955 1.583 2.406
H -2.071 -1.039 -1.510
P 0.129 -2.117 -1.178
H -2.283 1.546 3.429
H -0.158 -2.544 -3.531
H 1.355 -1.683 -3.227
C 3.532 0.646 1.588
H -1.996 -1.956 0.012
H 3.957 1.537 2.025
C -1.023 0.726 1.756
H -0.481 -0.103 2.175
H -0.178 -0.787 -3.224
C 0.672 -0.532 -0.441
O -0.231 1.220 -1.776
C 0.299 -1.731 -2.966
H 1.898 1.638 0.724
H -3.044 3.300 1.479
C -1.697 -1.947 -1.035

Structure: C=C/C=C(\C(=O)c1ccco1)P(C)C

29
C15H11ClO2
C 2.964 -0.813 1.342
H -0.392 -0.815 -4.156
C -1.224 1.913 -2.321
C 0.959 0.148 0.198
C 4.147 -1.428 1.217
H -3.406 0.237 3.841
C -1.157 1.036 -3.395
H -1.618 -1.268 0.214
C 0.214 0.434 -1.043
H 2.580 -0.739 -0.777
C -0.422 -0.139 -3.314
H -3.879 -1.456 1.749
H 2.592 -0.549 2.323
C -3.006 -0.857 1.934
H 0.807 -1.362 -2.065
H 4.743 -1.683 2.081
H 4.544 -1.683 0.243
H -1.799 2.823 -2.403
C -1.005 0.121 1.778
O 0.960 1.290 2.291
C 0.354 0.595 1.498
C -0.542 1.605 -1.152
C -1.830 -0.761 1.138
Cl -2.010 1.409 -4.854
C -2.805 -0.024 2.990
C 0.255 -0.435 -2.138
H -0.587 2.293 -0.318
O -1.598 0.575 2.915
C 2.160 -0.467 0.186

Structure: C=C/C=C(\C(=O)c1ccco1)c1ccc(Cl)cc1

28
C14H11NOS
H 3.683 -3.351 -2.485
C -0.250 0.868 -0.600
H -0.108 2.760 -1.444
C 3.036 -2.634 -2.008
C -0.744 -0.051 0.447
N -1.676 -1.837 2.416
S 2.180 -1.500 -2.947
C 2.788 -2.496 -0.667
H 1.543 -1.183 0.590
C -1.498 4.245 0.261
C 1.444 -0.820 -1.547
H -1.617 -1.463 -0.931
C -1.431 -1.216 0.105
O 0.521 0.889 -2.838
C -1.016 -0.721 2.737
H 3.241 -3.113 0.093
H -2.129 4.774 0.960
C -0.538 0.192 1.804
H -1.866 2.353 1.092
C -1.347 2.914 0.327
H -2.412 -2.967 0.865
H 0.007 1.067 2.129
H -0.992 4.826 -0.498
C 1.870 -1.455 -0.402
C 0.562 0.342 -1.747
C -0.522 2.190 -0.619
H -0.855 -0.551 3.794
C -1.874 -2.061 1.113

Structure: C=C/C=C(/C(=O)c1cccs1)c1ccncc1